**Computed deprotonation enthalpies (gas phase, 298.15 K, ±2 kJ/mol)**

C=CCC(=O)c1cccc(NC(C)=O)c1:

{"ion_formed": "C=CCC(=O)c1cccc([N-]C(C)=O)c1", "atom": "N", "deprotonation_enthalpy_kj_per_mol": 1428}
{"ion_formed": "C=C[CH-]C(=O)c1cccc(NC(C)=O)c1", "atom": "C", "deprotonation_enthalpy_kj_per_mol": 1440}
{"ion_formed": "C=CCC(=O)c1cccc(NC([CH2-])=O)c1", "atom": "C", "deprotonation_enthalpy_kj_per_mol": 1510}

C=CCC(=O)c1cccc(O)c1:

{"ion_formed": "C=CCC(=O)c1cccc([O-])c1", "atom": "O", "deprotonation_enthalpy_kj_per_mol": 1427}
{"ion_formed": "C=C[CH-]C(=O)c1cccc(O)c1", "atom": "C", "deprotonation_enthalpy_kj_per_mol": 1446}

C=CCC(=O)c1cccc(SC)c1:

{"ion_formed": "C=C[CH-]C(=O)c1cccc(SC)c1", "atom": "C", "deprotonation_enthalpy_kj_per_mol": 1444}

C=CCC(=O)c1cccc([N+](=O)[O-])c1:

{"ion_formed": "C=C[CH-]C(=O)c1cccc([N+](=O)[O-])c1", "atom": "C", "deprotonation_enthalpy_kj_per_mol": 1413}

C=CCC(=O)c1ccccc1:

{"ion_formed": "C=C[CH-]C(=O)c1ccccc1", "atom": "C", "deprotonation_enthalpy_kj_per_mol": 1453}

C=Cc1cccc(C(=O)CC#N)c1:

{"ion_formed": "C=Cc1cccc(C(=O)[CH-]C#N)c1", "atom": "C", "deprotonation_enthalpy_kj_per_mol": 1396}

C=Cc1cccc(C(=O)CC(=O)OC)c1:

{"ion_formed": "C=Cc1cccc(C(=O)[CH-]C(=O)OC)c1", "atom": "C", "deprotonation_enthalpy_kj_per_mol": 1428}

C=Cc1cccc(C(=O)CC(C)C)c1:

{"ion_formed": "C=Cc1cccc(C(=O)[CH-]C(C)C)c1", "atom": "C", "deprotonation_enthalpy_kj_per_mol": 1497}

C=Cc1cccc(C(=O)CC(F)(F)F)c1:

{"ion_formed": "C=Cc1cccc(C(=O)[CH-]C(F)(F)F)c1", "atom": "C", "deprotonation_enthalpy_kj_per_mol": 1436}

C=Cc1cccc(C(=O)CC2CC2)c1:

{"ion_formed": "C=Cc1cccc(C(=O)[CH-]C2CC2)c1", "atom": "C", "deprotonation_enthalpy_kj_per_mol": 1494}

C=Cc1cccc(C(=O)CC=O)c1:

{"ion_formed": "C=Cc1cccc(C(=O)[CH-]C=O)c1", "atom": "C", "deprotonation_enthalpy_kj_per_mol": 1394}

C=Cc1cccc(C(=O)CCO)c1:

{"ion_formed": "C=Cc1cccc(C(=O)[CH-]CO)c1", "atom": "C", "deprotonation_enthalpy_kj_per_mol": 1470}
{"ion_formed": "C=Cc1cccc(C(=O)CC[O-])c1", "atom": "O", "deprotonation_enthalpy_kj_per_mol": 1521}